**Bond dissociation enthalpy by substituent (calculated, isolated molecules, 298.15 K, ±0.5 kcal/mol)**

substituent,molecule,product,bond dissociation enthalpy (kcal/mol)
methoxycarbonyl,COC(=O)C(C)(C)CC(N)=O,COC(=O)[C](C)CC(N)=O + [CH3],79.1
chloro,CC(C)(Cl)CC(N)=O,[CH3] + C[C](Cl)CC(N)=O,87.3
nitro,CC(C)(CC(N)=O)[N+](=O)[O-],[CH3] + C[C](CC(N)=O)[N+](=O)[O-],83.1
bromo,CC(C)(Br)CC(N)=O,[CH3] + C[C](Br)CC(N)=O,87.8
cyano,CC(C)(C#N)CC(N)=O,[CH3] + C[C](C#N)CC(N)=O,80.5
methoxy,COC(C)(C)CC(N)=O,CO[C](C)CC(N)=O + [CH3],85.4
acetyl,CC(=O)C(C)(C)CC(N)=O,C[C](CC(N)=O)C(C)=O + [CH3],76.4
hydroxy,CC(C)(O)CC(N)=O,[CH3] + C[C](O)CC(N)=O,85.0
carbamoyl,CC(C)(CC(N)=O)C(N)=O,[CH3] + C[C](CC(N)=O)C(N)=O,79.7
amino,CC(C)(N)CC(N)=O,[CH3] + C[C](N)CC(N)=O,82.7
benzyl,CC(C)(CC(N)=O)Cc1ccccc1,[CH3] + C[C](CC(N)=O)Cc1ccccc1,86.5
acetamido,CC(=O)NC(C)(C)CC(N)=O,C[C](CC(N)=O)NC(C)=O + [CH3],85.2